**Reaction thermochemistry (calculated, gas phase, 298.15 K, from a machine-learned potential, ±2 kJ/mol)**

reaction: ΔH (kJ/mol)
CC(C)(F)CC(F)(F)F + ClCl ⇌ CC(C)(F)C(Cl)C(F)(F)F + Cl: -96
CC(C)(F)CC(F)(F)F + ClCl ⇌ CC(F)(CCl)CC(F)(F)F + Cl: -109
CC(C)(F)CC(F)(F)F + C ⇌ CC + CC(F)CC(F)(F)F: 29
CC(C)(F)CC(N)=O + O ⇌ CC(C)(F)CC(=O)O + N: 8
CC(C)(F)CC(N)=O + ClCl ⇌ CC(C)(F)C(Cl)C(N)=O + Cl: -109
CC(C)(F)CC(N)=O + ClCl ⇌ CC(F)(CCl)CC(N)=O + Cl: -110
CC(C)(F)CC(N)=O + C ⇌ CC(C)(C)F + CC(N)=O: 12
CC(C)(F)CC1CC1 + ClCl ⇌ CC(F)(CCl)CC1CC1 + Cl: -113
CC(C)(F)CC1CC1 + [H][H] ⇌ CCCCC(C)(C)F: -150
CC(C)(F)CC1CC1 + [H][H] ⇌ CC(C)CC(C)(C)F: -152
CC(C)(F)CC1CC1 + ClCl ⇌ CC(C)(F)CC1CC1Cl + Cl: -120
CC(C)(F)CCN + C ⇌ CC(C)(C)F + CCN: 6
CC(C)(F)CCN + ClCl ⇌ CC(C)(F)C(Cl)CN + Cl: -129
CC(C)(F)CCN + ClCl ⇌ CC(F)(CCl)CCN + Cl: -114